Distorted molecules, calculated positions (Å), displacements from the relaxed shape (Å), forces (eV/Å, ±0.009) and work on the way back, half of force times distance (eV). Atoms in the order of the SMILES, hydrogens last

**CP(C)CC(=O)OC(=O)CC#N**

atom  x (Å)   y (Å)   z (Å)   dx (Å)  dy (Å)  dz (Å)  Fx (eV/Å)  Fy (eV/Å)  Fz (eV/Å)  work (eV)
C1    1.384   -1.492  -2.038  -0.017  0.021   0.022   0.138      -0.820     -1.972     0.031
P2    2.276   -0.298  -1.071  0.001   -0.025  -0.038  0.143      0.465      1.489      0.034
C3    1.496   1.225   -1.655  -0.006  -0.037  0.020   0.999      1.715      -0.339     0.038
C4    1.357   -0.485  0.593   -0.023  -0.001  -0.002  1.053      0.956      -0.137     0.012
C5    -0.104  -0.344  0.447   -0.013  -0.004  -0.040  1.465      0.892      1.243      0.036
O6    -0.865  -1.199  0.161   0.015   -0.017  0.006   -1.352     -0.916     -0.659     0.004
O7    -0.478  0.956   0.741   0.004   -0.007  0.010   -0.519     -0.095     -0.192     0.002
C8    -1.822  1.228   0.870   0.008   -0.007  0.024   -0.783     2.168      -0.943     0.022
O9    -2.284  2.203   0.297   0.013   0.026   0.008   0.738      -2.032     1.213      0.017
C10   -2.639  0.339   1.822   -0.004  -0.005  0.046   1.005      -0.101     -2.476     0.059
C11   -1.829  -0.199  2.862   0.021   0.014   -0.011  -1.107     0.331      -0.865     0.005
N12   -1.199  -0.657  3.687   0.004   -0.020  -0.043  1.495      -0.946     1.836      0.027
H13   1.631   -2.499  -1.724  -0.026  0.018   -0.003  0.186      -0.190     0.115      0.004
H14   1.756   -1.400  -3.105  0.002   0.004   -0.020  -0.470     -0.079     1.103      0.012
H15   0.304   -1.430  -2.037  -0.014  -0.031  0.003   -0.255     0.282      0.007      0.003
H16   1.776   2.122   -1.038  0.024   0.020   -0.009  -0.325     -0.974     -0.239     0.013
H17   1.934   1.473   -2.636  0.007   0.017   0.024   -0.188     -0.277     0.170      0.001
H18   0.429   1.200   -1.774  0.012   0.002   -0.006  -0.544     -0.097     0.060      0.004
H19   1.588   -1.459  0.972   -0.015  0.032   0.029   0.010      -0.654     0.073      0.009
H20   1.787   0.251   1.311   0.001   0.009   0.016   -0.458     -0.380     -0.661     0.007
H21   -2.994  -0.455  1.141   0.053   0.017   -0.043  -0.091     0.122      0.615      0.015
H22   -3.429  0.936   2.165   0.026   -0.007  0.000   -1.141     0.629      0.560      0.017

Sum of the work: 0.371 eV. Energy above the relaxed shape: 0.375 eV

**COc1ccc([C@H](COC(F)(F)F)N=O)cc1**

atom  x (Å)   y (Å)   z (Å)   dx (Å)  dy (Å)  dz (Å)  Fx (eV/Å)  Fy (eV/Å)  Fz (eV/Å)  work (eV)
C1    -2.725  3.505   -1.735  0.009   -0.043  -0.018  -1.210     3.229      0.780      0.082
O2    -3.082  2.208   -1.496  -0.012  0.023   0.041   0.670      -1.906     0.406      0.018
C3    -2.048  1.358   -1.124  0.024   0.010   0.038   -1.844     0.320      -0.880     0.037
C4    -2.422  0.006   -1.004  0.009   -0.001  0.004   -2.253     1.503      -0.715     0.012
C5    -1.508  -0.884  -0.649  -0.025  0.040   -0.022  2.310      -3.291     1.656      0.113
C6    -0.148  -0.537  -0.347  0.014   0.005   0.032   -1.523     0.633      -0.928     0.024
C7    0.843   -1.566  0.029   -0.013  0.000   -0.007  0.477      -1.623     0.675      0.005
C8    1.465   -1.275  1.408   -0.006  -0.042  0.034   -0.009     3.113      -1.655     0.093
O9    2.369   -2.274  1.684   0.008   0.038   -0.016  0.641      -1.561     0.931      0.035
C10   3.079   -2.138  2.844   -0.015  -0.013  0.041   0.152      1.085      -2.492     0.059
F11   2.334   -1.914  3.880   -0.003  0.007   -0.009  -0.834     -0.036     1.204      0.004
F12   3.886   -1.081  2.697   -0.022  -0.013  -0.008  0.461      0.241      0.432      0.008
F13   3.802   -3.198  3.003   -0.027  0.002   -0.001  0.392      -0.836     0.331      0.006
N14   1.951   -1.518  -0.989  -0.015  0.013   -0.006  0.368      -1.004     -0.953     0.006
O15   2.027   -2.519  -1.695  0.010   0.002   -0.031  -0.298     1.359      1.167      0.018
C16   0.200   0.790   -0.546  0.013   -0.004  -0.002  -1.060     -0.127     -0.162     0.006
C17   -0.762  1.756   -0.958  -0.006  0.014   -0.025  1.060      -1.990     0.971      0.029
H18   -3.681  4.054   -2.032  -0.030  0.012   -0.013  1.298      -0.790     0.227      0.026
H19   -2.371  4.046   -0.800  -0.001  0.055   -0.011  -0.216     -0.701     -0.867     0.014
H20   -1.980  3.658   -2.506  0.001   -0.010  -0.008  0.167      -0.277     -0.261     -0.003
H21   -3.474  -0.276  -1.209  -0.018  0.003   -0.014  0.858      0.272      0.197      0.009
H22   -1.770  -1.960  -0.465  0.000   0.002   0.053   0.085      1.169      -0.454     0.011
H23   0.476   -2.625  0.018   0.045   -0.055  -0.026  -0.121     0.960      -0.028     0.029
H24   2.005   -0.242  1.278   -0.025  0.058   -0.039  -0.854     -1.743     0.529      0.050
H25   0.672   -1.171  2.146   -0.023  -0.020  0.013   0.046      -0.111     0.096      -0.001
H26   1.203   1.085   -0.389  -0.005  -0.024  -0.005  0.816      0.408      0.083      0.007
H27   -0.458  2.743   -1.017  -0.006  -0.027  0.037   0.418      1.708      -0.292     0.030

Sum of the work: 0.730 eV. Energy above the relaxed shape: 0.731 eV

**C=CCCC(=O)S**

atom  x (Å)   y (Å)   z (Å)   dx (Å)  dy (Å)  dz (Å)  Fx (eV/Å)  Fy (eV/Å)  Fz (eV/Å)  work (eV)
C1    0.316   -0.666  -2.536  -0.175  -0.028  -0.058  7.552      -1.743     7.568      0.856
C2    0.664   -0.144  -1.100  -0.048  0.033   0.148   0.150      -5.894     -10.355    0.867
C3    -0.150  0.815   -0.625  -0.020  -0.057  -0.037  -3.471     2.753      4.384      0.125
C4    -0.867  0.373   0.677   0.004   0.031   0.040   0.434      1.346      -1.791     0.014
C5    -0.009  0.034   1.754   -0.067  0.053   -0.020  8.486      0.651      1.992      0.287
O6    1.290   0.363   1.892   0.081   0.043   0.046   -5.969     -0.937     -1.139     0.288
S7    -0.686  -0.967  2.928   0.057   0.024   -0.117  -0.079     -1.098     2.159      0.142
H8    -0.452  -0.228  -3.002  -0.127  0.031   0.079   -2.601     1.131      -2.160     -0.097
H9    1.186   -1.467  -2.885  0.066   -0.069  0.031   -3.000     2.231      0.259      0.172
H10   1.533   -0.584  -0.691  -0.005  -0.014  -0.023  0.509      -0.015     0.877      0.011
H11   -0.868  1.327   -1.222  -0.006  0.075   0.077   -0.400     -0.222     -1.064     0.048
H12   0.413   1.543   -0.185  -0.086  -0.164  0.091   1.965      2.609      0.654      0.269
H13   -1.491  -0.394  0.438   -0.016  0.138   0.053   -1.711     -2.630     -0.465     0.180
H14   -1.527  1.072   1.103   0.030   -0.024  0.073   -0.890     1.642      0.155      0.027
H15   0.394   -0.997  3.819   0.059   0.007   -0.017  -0.972     0.176      -1.075     0.019

Sum of the work: 3.208 eV. Energy above the relaxed shape: 3.467 eV

**O[C@H]([C@H]1CO1)[C@H](O)CC1CC1**

atom  x (Å)   y (Å)   z (Å)   dx (Å)  dy (Å)  dz (Å)  Fx (eV/Å)  Fy (eV/Å)  Fz (eV/Å)  work (eV)
O1    1.721   -0.025  -0.522  0.041   0.025   -0.021  -2.289     0.536      2.389      0.065
C2    0.354   -0.036  -0.948  0.021   -0.042  -0.012  -0.948     0.262      2.944      0.033
C3    0.308   0.379   -2.351  0.046   0.003   0.046   -3.163     -0.704     2.617      0.014
C4    1.232   1.271   -2.871  0.000   0.010   0.154   -5.101     1.126      -9.011     0.688
O5    1.292   -0.098  -3.123  -0.031  0.070   0.072   2.456      -2.713     -1.669     0.193
C6    -0.437  1.030   -0.004  -0.051  0.012   0.050   4.838      -1.161     -3.706     0.223
O7    0.295   2.203   -0.143  0.053   -0.082  0.010   1.242      2.238      -0.061     0.059
C8    -0.506  0.672   1.350   -0.042  0.100   -0.053  5.044      -14.328    -3.084     0.741
C9    -1.246  -0.723  1.654   0.011   -0.033  0.034   -1.875     2.035      -1.005     0.061
C10   -0.575  -2.017  1.515   -0.006  0.008   -0.049  -0.919     -1.403     1.481      0.039
C11   -1.054  -1.503  2.960   -0.014  -0.029  0.078   0.442      0.397      -4.134     0.170
H12   2.232   -0.384  -1.195  0.052   0.054   0.034   1.330      -1.140     -2.004     0.030
H13   -0.259  -0.964  -0.743  -0.117  0.007   0.069   1.378      0.269      -0.556     0.099
H14   -0.677  0.258   -2.698  0.043   -0.028  0.149   -1.204     0.334      -1.009     0.106
H15   1.984   1.660   -2.475  -0.034  -0.033  -0.051  6.011      3.161      3.960      0.255
H16   0.978   1.819   -3.980  0.025   0.018   -0.061  0.367      -1.044     3.375      0.108
H17   -1.336  1.118   -0.481  0.062   -0.037  -0.038  -2.597     0.763      -1.060     0.074
H18   1.284   2.094   -0.041  0.110   -0.039  -0.073  -1.970     -0.586     -0.013     0.096
H19   0.521   0.360   1.731   -0.032  -0.068  -0.047  -0.661     0.868      -0.611     0.005
H20   -0.769  1.323   1.873   0.134   -0.072  -0.095  -4.611     9.998      8.069      1.052
H21   -2.284  -0.724  1.233   -0.007  -0.060  -0.022  0.719      0.074      0.718      0.013
H22   -1.058  -2.983  1.153   0.047   -0.119  0.004   0.526      1.769      0.307      0.092
H23   0.459   -1.933  1.329   -0.036  0.085   -0.042  1.114      -0.260     -0.030     0.030
H24   -0.316  -1.136  3.604   -0.026  -0.030  0.036   0.633      0.175      1.012      -0.007
H25   -1.968  -1.924  3.238   -0.073  0.014   -0.109  -0.762     -0.667     1.083      0.036

Sum of the work: 4.276 eV. Energy above the relaxed shape: 4.072 eV